# Calculated bond strengths (isolated molecules, 298.15 K, some bonds left out, ±0.02 eV)

## 2-(2-thienyl)thiophene, c1csc(-c2cccs2)c1

bond  radicals formed                           bond dissociation enthalpy (eV)
C-H   [c]1ccsc1-c1cccs1 + hydrogen atom, [H]    5.012
C-H   [c]1csc(-c2cccs2)c1 + hydrogen atom, [H]  5.013
C-H   [c]1ccc(-c2cccs2)s1 + hydrogen atom, [H]  5.099
C-C   [c]1cccs1 + [c]1cccs1                     5.565

## CC(=O)NCOC(=O)O

bond  radicals formed                           bond dissociation enthalpy (eV)
C-O   [CH2]NC(C)=O + [O]C(=O)O                  3.671
C-C   methyl radical, [CH3] + O=[C]NCOC(=O)O    3.887
C-N   acetyl radical, C[C]=O + [NH]COC(=O)O     4.145
C-H   [CH2]C(=O)NCOC(=O)O + hydrogen atom, [H]  4.189
C-N   CC([NH])=O + [CH2]OC(=O)O                 4.212
C-H   CC(=O)N[CH]OC(=O)O + hydrogen atom, [H]   4.227
C-O   CC(=O)NC[O] + O=[C]O                      4.343
O-H   CC(=O)NCOC([O])=O + hydrogen atom, [H]    4.713
N-H   CC(=O)[N]COC(=O)O + hydrogen atom, [H]    4.737
C-O   CC(=O)NCO[C]=O + hydroxyl radical, [OH]   4.764

## CC(=O)Nc1c[nH]c2cc(F)ccc12

bond  radicals formed                                      bond dissociation enthalpy (eV)
C-N   acetyl radical, C[C]=O + [NH]c1c[nH]c2cc(F)ccc12     3.438
N-H   CC(=O)NC1=C[N]c2cc(F)ccc21 + hydrogen atom, [H]      3.727
N-H   CC(=O)[N]c1c[nH]c2cc(F)ccc12 + hydrogen atom, [H]    3.854
C-C   methyl radical, [CH3] + O=[C]Nc1c[nH]c2cc(F)ccc12    3.868
C-H   [CH2]C(=O)Nc1c[nH]c2cc(F)ccc12 + hydrogen atom, [H]  4.227
C-H   CC(=O)Nc1c[nH]c2cc(F)c[c]c12 + hydrogen atom, [H]    4.890
C-H   CC(=O)Nc1c[nH]c2cc(F)[c]cc12 + hydrogen atom, [H]    5.017
C-N   CC([NH])=O + Fc1ccc2[c]c[nH]c2c1                     5.040
C-H   CC(=O)Nc1[c][nH]c2cc(F)ccc12 + hydrogen atom, [H]    5.045
C-H   CC(=O)Nc1c[nH]c2[c]c(F)ccc12 + hydrogen atom, [H]    5.047
C-F   CC(=O)Nc1c[nH]c2c[c]ccc12 + fluorine atom, [F]       5.479

## CC(=O)Nc1nc(C(=O)C(=O)OCF)nnc1C(F)(F)F

bond  radicals formed                                                   bond dissociation enthalpy (eV)
C-C   CC(=O)Nc1nc([C]=O)nnc1C(F)(F)F + O=[C]OCF                         3.435
C-O   CC(=O)Nc1nc(C(=O)[C]=O)nnc1C(F)(F)F + [O]CF                       3.590
C-C   CC(=O)Nc1n[c]nnc1C(F)(F)F + O=[C]C(=O)OCF                         3.951
C-C   methyl radical, [CH3] + O=[C]Nc1nc(C(=O)C(=O)OCF)nnc1C(F)(F)F     3.965
C-N   acetyl radical, C[C]=O + [NH]c1nc(C(=O)C(=O)OCF)nnc1C(F)(F)F      3.996
C-H   [CH2]C(=O)Nc1nc(C(=O)C(=O)OCF)nnc1C(F)(F)F + hydrogen atom, [H]   4.235
C-C   CC(=O)Nc1[c]nnc(C(=O)C(=O)OCF)n1 + F[C](F)F                       4.312
C-H   CC(=O)Nc1nc(C(=O)C(=O)O[CH]F)nnc1C(F)(F)F + hydrogen atom, [H]    4.429
N-H   CC(=O)[N]c1nc(C(=O)C(=O)OCF)nnc1C(F)(F)F + hydrogen atom, [H]     4.675
C-N   CC([NH])=O + O=C(OCF)C(=O)c1n[c]c(C(F)(F)F)nn1                    4.776
C-F   [CH2]OC(=O)C(=O)c1nnc(C(F)(F)F)c(NC(C)=O)n1 + fluorine atom, [F]  4.969
C-F   CC(=O)Nc1nc(C(=O)C(=O)OCF)nnc1[C](F)F + fluorine atom, [F]        5.038

## O=S(=O)(CCO)NCCc1ccccc1

bond  radicals formed                                      bond dissociation enthalpy (eV)
C-C   [CH2]NS(=O)(=O)CCO + benzyl radical, [CH2]c1ccccc1   3.266
C-S   O=[S](=O)NCCc1ccccc1 + [CH2]CO                       3.324
N-S   O=[S](=O)CCO + [NH]CCc1ccccc1                        3.328
C-H   O=S(=O)(CCO)NC[CH]c1ccccc1 + hydrogen atom, [H]      3.945
C-N   [NH]S(=O)(=O)CCO + [CH2]Cc1ccccc1                    3.954
C-C   [CH2]S(=O)(=O)NCCc1ccccc1 + [CH2]O                   3.957
C-H   O=S(=O)(C[CH]O)NCCc1ccccc1 + hydrogen atom, [H]      4.103
C-O   [CH2]CS(=O)(=O)NCCc1ccccc1 + hydroxyl radical, [OH]  4.121
C-H   O=S(=O)(CCO)N[CH]Cc1ccccc1 + hydrogen atom, [H]      4.135
C-H   O=S(=O)([CH]CO)NCCc1ccccc1 + hydrogen atom, [H]      4.351
N-H   O=S(=O)(CCO)[N]CCc1ccccc1 + hydrogen atom, [H]       4.444
C-C   [CH2]CNS(=O)(=O)CCO + phenyl radical, [c]1ccccc1     4.550
O-H   [O]CCS(=O)(=O)NCCc1ccccc1 + hydrogen atom, [H]       4.650
C-H   O=S(=O)(CCO)NCCc1[c]cccc1 + hydrogen atom, [H]       4.876
C-H   O=S(=O)(CCO)NCCc1c[c]ccc1 + hydrogen atom, [H]       4.884
C-H   O=S(=O)(CCO)NCCc1cc[c]cc1 + hydrogen atom, [H]       4.901

## CNc1cccc(C#CNC(C)=O)c1S(N)(=O)=O

bond  radicals formed                                             bond dissociation enthalpy (eV)
C-N   methyl radical, [CH3] + CC(=O)NC#Cc1cccc([NH])c1S(N)(=O)=O  3.318
C-N   CNc1cccc(C#C[NH])c1S(N)(=O)=O + acetyl radical, C[C]=O      3.345
N-S   CNc1cccc(C#CNC(C)=O)c1[S](=O)=O + amino radical, [NH2]      3.353
N-H   CNc1cccc(C#C[N]C(C)=O)c1S(N)(=O)=O + hydrogen atom, [H]     3.781
C-S   CNc1[c]c(C#CNC(C)=O)ccc1 + N[S](=O)=O                       3.829
C-H   [CH2]Nc1cccc(C#CNC(C)=O)c1S(N)(=O)=O + hydrogen atom, [H]   3.960
C-C   CNc1cccc(C#CN[C]=O)c1S(N)(=O)=O + methyl radical, [CH3]     4.008
C-H   [CH2]C(=O)NC#Cc1cccc(NC)c1S(N)(=O)=O + hydrogen atom, [H]   4.245
N-H   C[N]c1cccc(C#CNC(C)=O)c1S(N)(=O)=O + hydrogen atom, [H]     4.334
C-N   C[NH] + CC(=O)NC#Cc1ccc[c]c1S(N)(=O)=O                      4.487
N-H   CNc1cccc(C#CNC(C)=O)c1S([NH])(=O)=O + hydrogen atom, [H]    4.679
C-H   CNc1c[c]cc(C#CNC(C)=O)c1S(N)(=O)=O + hydrogen atom, [H]     4.875
C-H   CNc1cc[c]c(C#CNC(C)=O)c1S(N)(=O)=O + hydrogen atom, [H]     4.986
C-N   [C]#Cc1cccc(NC)c1S(N)(=O)=O + CC([NH])=O                    5.403
C-C   CNc1ccc[c]c1S(N)(=O)=O + [C]#CNC(C)=O                       5.618

## C#Cc1ccc(O)cc1Cl

bond  radicals formed                           bond dissociation enthalpy (eV)
O-H   C#Cc1ccc([O])cc1Cl + hydrogen atom, [H]   3.759
C-Cl  C#Cc1[c]cc(O)cc1 + chlorine atom, [Cl]    4.198
C-O   C#Cc1cc[c]cc1Cl + hydroxyl radical, [OH]  4.851
C-H   C#Cc1[c]cc(O)cc1Cl + hydrogen atom, [H]   4.946
C-H   C#Cc1c[c]c(O)cc1Cl + hydrogen atom, [H]   4.947
C-H   C#Cc1ccc(O)[c]c1Cl + hydrogen atom, [H]   5.060
C-H   [C]#Cc1ccc(O)cc1Cl + hydrogen atom, [H]   5.627
C-C   [C]#C + Oc1cc[c]c(Cl)c1                   6.132

## CC#CC1COC(=O)C1C(=O)OC

bond  radicals formed                                  bond dissociation enthalpy (eV)
C-H   CC#C[C]1COC(=O)C1C(=O)OC + hydrogen atom, [H]    3.817
C-C   CC#CC1[CH]C(=O)OC1 + CO[C]=O                     3.822
C-O   CC#CC1COC(=O)C1C([O])=O + methyl radical, [CH3]  3.914
C-H   [CH2]C#CC1COC(=O)C1C(=O)OC + hydrogen atom, [H]  3.968
C-H   CC#CC1COC(=O)[C]1C(=O)OC + hydrogen atom, [H]    4.148
C-H   CC#CC1[CH]OC(=O)C1C(=O)OC + hydrogen atom, [H]   4.291
C-H   [CH2]OC(=O)C1C(=O)OCC1C#CC + hydrogen atom, [H]  4.341
C-O   CC#CC1COC(=O)C1[C]=O + methoxy radical, C[O]     4.444
C-C   [C]#CC + COC(=O)C1[CH]COC1=O                     5.372
C-C   methyl radical, [CH3] + [C]#CC1COC(=O)C1C(=O)OC  5.494